Calculated electron affinities of radicals (isolated molecules, 298.15 K, machine-learned potential, ±2 kJ/mol)

| radical | anion | electron affinity (kJ/mol) |
| --- | --- | --- |
| CC(=O)Oc1cccc(N[CH]C=O)c1 | CC(=O)Oc1cccc(N[CH-]C=O)c1 | 163 |
| CC(=O)Oc1cccc([N]CC=O)c1 | CC(=O)Oc1cccc([N-]CC=O)c1 | 217 |
| [CH2]C(=O)Oc1cccc(NCC=O)c1 | [CH2-]C(=O)Oc1cccc(NCC=O)c1 | 218 |